Bond strengths (calculated, gas phase, 298.15 K, machine-learned potential, ±0.5 kcal/mol)

c1cnc2scnc2c1

bond: radicals formed; bond dissociation enthalpy (kcal/mol)
- C-H: [c]1ccc2ncsc2n1 + [H]; 108.6
- C-H: [c]1nc2cccnc2s1 + [H]; 109.7
- C-H: [c]1ccnc2scnc12 + [H]; 113.8
- C-H: [c]1cnc2scnc2c1 + [H]; 113.9

c1cnc2sncc2c1

- C-H: [c]1ccc2cnsc2n1 + [H]; 108.0
- C-H: [c]1nsc2ncccc12 + [H]; 109.2
- C-H: [c]1ccnc2sncc12 + [H]; 112.2
- C-H: [c]1cnc2sncc2c1 + [H]; 114.2

c1cnc2snnc2n1

- C-H: [c]1cnc2snnc2n1 + [H]; 108.5
- C-H: [c]1cnc2nnsc2n1 + [H]; 108.8

c1cncc(CNC2OCCCCS2)c1

- C-N: [CH2]c1cccnc1 + [NH]C1OCCCCS1; 71.0
- C-N: [NH]Cc1cccnc1 + [CH]1OCCCCS1; 78.6
- C-H: [CH](NC1OCCCCS1)c1cccnc1 + [H]; 82.0
- C-H: c1cncc(CN[C]2OCCCCS2)c1 + [H]; 88.4
- C-H: [CH]1CCCOC(NCc2cccnc2)S1 + [H]; 90.8
- C-C: [c]1cccnc1 + [CH2]NC1OCCCCS1; 95.3
- N-H: c1cncc(C[N]C2OCCCCS2)c1 + [H]; 96.1
- C-H: [CH]1CCCSC(NCc2cccnc2)O1 + [H]; 96.1
- C-H: [CH]1CCOC(NCc2cccnc2)SC1 + [H]; 97.3
- C-H: [CH]1CCSC(NCc2cccnc2)OC1 + [H]; 97.7
- C-H: [c]1ncccc1CNC1OCCCCS1 + [H]; 105.1
- C-H: [c]1ccc(CNC2OCCCCS2)cn1 + [H]; 107.4
- C-H: [c]1ccncc1CNC1OCCCCS1 + [H]; 111.6
- C-H: [c]1cncc(CNC2OCCCCS2)c1 + [H]; 113.0

c1cncc(Oc2cncc3cccnc23)c1

- C-O: [c]1cccnc1 + [O]c1cncc2cccnc12; 78.8
- C-O: [O]c1cccnc1 + [c]1cncc2cccnc12; 81.7
- C-H: [c]1ncccc1Oc1cncc2cccnc12 + [H]; 106.4
- C-H: [c]1ncc(Oc2cccnc2)c2ncccc12 + [H]; 106.6
- C-H: [c]1ccc2cncc(Oc3cccnc3)c2n1 + [H]; 106.7
- C-H: [c]1ccc(Oc2cncc3cccnc23)cn1 + [H]; 108.2
- C-H: [c]1ncc2cccnc2c1Oc1cccnc1 + [H]; 110.1
- C-H: [c]1cncc(Oc2cncc3cccnc23)c1 + [H]; 112.7
- C-H: [c]1ccnc2c(Oc3cccnc3)cncc12 + [H]; 112.9
- C-H: [c]1ccncc1Oc1cncc2cccnc12 + [H]; 113.1
- C-H: [c]1cnc2c(Oc3cccnc3)cncc2c1 + [H]; 113.8